Isomers of C10H13BO4 (computed, gas phase, 298.15 K, machine-learned potential, ±3 kJ/mol)

| isomer | enthalpy above the lowest of these (kJ/mol) |
| --- | --- |
| COc1ccc(/C=C/[C@H](O)B(O)O)cc1 | 191.3 |
| CC(=O)O[C@H](Cc1ccccc1)B(O)O | 47.5 |
| CC(=O)O[C@H](CB(O)O)c1ccccc1 | 41.6 |
| O=C(O)[C@H](CB(O)O)Cc1ccccc1 | 12.4 |
| Cc1ccc(C[C@H](B(O)O)C(=O)O)cc1 | 0.0 |